## Calculated geometry (isolated molecules, Å, at the energy minimum)

20
C7H9BO3
H -0.990 -2.007 0.208
C 0.180 0.344 -1.775
C 0.183 0.247 1.828
H 1.341 2.637 -1.855
H -0.524 1.027 2.121
C -0.435 -0.864 -1.655
C -0.551 -1.144 -0.260
O 0.361 0.787 -4.230
H -0.764 -1.476 -2.477
O 0.455 0.828 -0.510
H -1.667 -0.280 3.790
H 0.666 1.413 -4.890
H -1.035 -1.959 4.234
H 0.707 -1.768 2.551
C 0.004 -0.084 0.387
C 0.006 -0.955 2.703
C -0.949 -1.072 3.623
B 0.607 1.230 -2.969
H 1.186 0.661 1.960
O 1.218 2.434 -2.784

Structure: C=CCc1ccc(B(O)O)o1

22
C9H10O3
H 1.718 -1.059 -2.147
C -2.321 2.178 -1.115
C -1.853 1.238 -0.047
H -2.658 0.551 0.222
C 1.106 -0.767 -0.089
H -1.637 2.972 -1.393
O 1.855 -1.352 2.038
C 2.812 -2.019 2.868
H 2.506 -1.809 3.886
H -0.504 0.494 -2.642
O 0.084 -0.098 0.516
C -0.118 0.173 -1.691
C -0.654 0.466 -0.474
H -4.198 1.292 -1.471
H 2.799 -3.088 2.674
C 2.094 -1.472 0.727
C 1.029 -0.633 -1.440
O 3.021 -2.086 0.257
C -3.500 2.079 -1.726
H 3.810 -1.634 2.677
H -1.592 1.792 0.858
H -3.798 2.781 -2.490

Structure: C=CCc1ccc(C(=O)OC)o1

17
C7H8O2
H -0.838 1.896 1.290
C -1.033 -1.255 -2.049
C 0.125 0.105 -0.678
H 1.725 0.968 2.688
C -0.503 0.072 -1.875
H 0.922 2.026 -0.556
H -1.589 -1.653 -2.877
C -0.676 -1.917 -0.928
O 0.021 -1.135 -0.076
C 0.170 1.508 1.377
C 0.724 1.363 2.579
H 0.193 1.634 3.479
H -0.497 -3.293 0.335
O -0.890 -3.181 -0.535
H -0.580 0.897 -2.562
H 1.873 0.817 0.298
C 0.854 1.148 0.089

Structure: C=CCc1ccc(O)o1

27
C13H12O2
H -3.005 1.072 -2.711
C -2.050 -1.188 0.211
C 3.324 -0.540 -0.473
H -0.070 -2.633 2.406
H 1.965 2.746 1.028
H -2.976 2.658 -1.764
H 0.561 0.715 1.058
C -1.940 -1.835 1.398
C 4.107 0.606 -0.484
H -3.231 -1.017 -1.544
H 4.235 2.685 0.045
H -3.130 1.429 0.330
C 2.054 -0.488 0.087
C 1.553 0.686 0.630
C -3.193 -0.600 -0.537
O 1.350 -1.681 0.084
C -3.120 0.899 -0.616
C 2.350 1.827 0.609
C -3.030 1.580 -1.756
C 0.068 -1.641 0.486
H -2.753 -2.072 2.062
C 3.624 1.795 0.056
H -4.105 -0.903 -0.019
H 5.096 0.569 -0.917
O -0.814 -1.064 -0.367
H 3.677 -1.473 -0.887
C -0.547 -2.132 1.584

Structure: C=CCc1ccc(Oc2ccccc2)o1